Calculated positions (Å), molecules relaxed and distorted. Atoms in the order of the SMILES, hydrogens last

CCCC(CC)(OC)OC

0.386 eV higher:
atom x y z
C1 2.238 2.473 0.060
C2 1.518 1.260 0.528
C3 0.396 0.838 -0.420
C4 -0.403 -0.379 0.064
C5 0.360 -1.623 0.234
C6 1.069 -2.120 -0.986
O7 -1.451 -0.499 -0.978
C8 -2.326 -1.535 -0.766
O9 -1.027 -0.117 1.303
C10 -1.885 1.050 1.377
H11 3.012 2.797 0.727
H12 2.644 2.340 -0.974
H13 1.515 3.322 -0.033
H14 2.249 0.458 0.609
H15 1.091 1.427 1.527
H16 0.820 0.595 -1.412
H17 -0.255 1.669 -0.638
H18 1.050 -1.459 1.062
H19 -0.325 -2.380 0.649
H20 0.395 -2.246 -1.839
H21 1.546 -3.097 -0.768
H22 1.880 -1.447 -1.296
H23 -1.891 -2.481 -0.926
H24 -2.775 -1.503 0.223
H25 -3.130 -1.393 -1.525
H26 -2.386 0.977 2.275
H27 -1.276 1.968 1.400
H28 -2.569 1.118 0.506

Relaxed:
atom x y z
C1 2.226 2.498 0.040
C2 1.515 1.240 0.521
C3 0.402 0.831 -0.433
C4 -0.442 -0.345 0.041
C5 0.358 -1.623 0.260
C6 1.070 -2.127 -0.986
O7 -1.422 -0.488 -0.971
C8 -2.354 -1.535 -0.777
O9 -1.049 -0.105 1.296
C10 -1.859 1.055 1.370
H11 3.028 2.787 0.718
H12 2.662 2.343 -0.948
H13 1.531 3.334 -0.033
H14 2.240 0.428 0.614
H15 1.102 1.400 1.518
H16 0.814 0.575 -1.409
H17 -0.270 1.674 -0.607
H18 1.070 -1.432 1.062
H19 -0.327 -2.380 0.641
H20 0.374 -2.245 -1.815
H21 1.536 -3.092 -0.792
H22 1.853 -1.442 -1.306
H23 -1.905 -2.514 -0.954
H24 -2.775 -1.513 0.229
H25 -3.144 -1.375 -1.504
H26 -2.417 0.975 2.299
H27 -1.259 1.966 1.396
H28 -2.553 1.108 0.531

COCCCCc1ccc(Cl)cc1

Relaxed:
atom x y z
C1 -0.505 -1.925 -4.255
O2 -0.225 -0.915 -3.317
C3 -0.889 -1.144 -2.093
C4 -0.537 -0.029 -1.132
C5 0.952 0.023 -0.823
C6 1.328 1.174 0.113
C7 0.708 1.045 1.477
C8 1.186 0.095 2.382
C9 0.604 -0.071 3.632
C10 -0.475 0.728 3.985
Cl11 -1.211 0.530 5.541
C12 -0.971 1.684 3.111
C13 -0.374 1.834 1.863
H14 -1.576 -1.976 -4.476
H15 0.035 -1.686 -5.166
H16 -0.179 -2.905 -3.890
H17 -1.973 -1.182 -2.259
H18 -0.581 -2.114 -1.680
H19 -0.857 0.921 -1.567
H20 -1.109 -0.172 -0.213
H21 1.505 0.125 -1.757
H22 1.260 -0.925 -0.372
H23 1.020 2.119 -0.338
H24 2.415 1.210 0.214
H25 2.031 -0.524 2.108
H26 0.982 -0.804 4.329
H27 -1.807 2.301 3.405
H28 -0.758 2.580 1.180

0.496 eV higher:
atom x y z
C1 -0.504 -1.916 -4.246
O2 -0.209 -0.944 -3.315
C3 -0.900 -1.165 -2.062
C4 -0.540 -0.017 -1.126
C5 0.982 0.025 -0.789
C6 1.372 1.167 0.094
C7 0.718 1.027 1.488
C8 1.198 0.102 2.369
C9 0.583 -0.056 3.662
C10 -0.492 0.753 3.967
Cl11 -1.196 0.531 5.569
C12 -0.993 1.737 3.122
C13 -0.403 1.836 1.848
H14 -1.560 -1.986 -4.490
H15 0.055 -1.676 -5.144
H16 -0.159 -2.886 -3.869
H17 -2.032 -1.197 -2.235
H18 -0.578 -2.067 -1.668
H19 -0.888 0.905 -1.533
H20 -1.107 -0.146 -0.208
H21 1.518 0.129 -1.773
H22 1.245 -0.946 -0.372
H23 1.008 2.108 -0.295
H24 2.415 1.199 0.223
H25 2.047 -0.549 2.111
H26 0.977 -0.809 4.337
H27 -1.807 2.304 3.421
H28 -0.754 2.611 1.180

CC#CC(=O)C(=O)[SiH3]

0.862 eV higher:
atom x y z
C1 -1.478 1.037 -2.992
C2 -1.016 0.851 -1.724
C3 -0.640 0.703 -0.501
C4 -0.112 0.335 0.795
O5 -0.272 1.056 1.792
C6 0.828 -0.837 0.981
O7 1.062 -1.545 0.009
Si8 1.394 -1.201 2.758
H9 -1.268 0.137 -3.698
H10 -2.593 1.204 -3.062
H11 -0.965 1.923 -3.503
H12 2.292 -2.370 2.638
H13 0.303 -1.250 3.592
H14 2.222 -0.003 3.161

Relaxed:
atom x y z
C1 -1.470 1.038 -3.052
C2 -0.986 0.822 -1.697
C3 -0.592 0.657 -0.566
C4 -0.078 0.377 0.744
O5 -0.296 1.047 1.736
C6 0.820 -0.858 0.920
O7 1.088 -1.575 -0.019
Si8 1.453 -1.138 2.720
H9 -1.248 0.177 -3.678
H10 -2.545 1.203 -3.047
H11 -0.992 1.915 -3.482
H12 2.286 -2.348 2.662
H13 0.305 -1.341 3.618
H14 2.252 0.023 3.144